## Calculated isomers of C12H21BrF4N2OSi (gas phase, 298.15 K, ±1.3 kJ/mol)

isomer: relative enthalpy (kJ/mol)
CN(CC(F)(F)F)[C@]1(F)CC[C@@](/C(Br)=N/O)([Si](C)(C)C)C1: 0
CN(CC(F)(F)F)[C@]1(F)CC[C@](/C(Br)=N/O)([Si](C)(C)C)C1: 1
CN(CC(F)(F)F)[C@]1(F)CC[C@](/C(Br)=N\O)([Si](C)(C)C)C1: 23
CN(CC(F)(F)F)[C@]1(F)CC[C@@](/C(Br)=N\O)([Si](C)(C)C)C1: 23